## Conformers, calculated (isolated molecules, atoms numbered as in the SMILES, hydrogens last, ±0.004 eV)

### C=CC[C@H]1C=CCC[C@H]1OC(F)(F)F

conformer,shape,energy above the lowest (eV)
1,C1-C2-C3-C4 -117°; C2-C3-C4-C5 69°; C8-C9-O10-C11 -102°; C9-O10-C11-F12 -63°,0.000
2,C1-C2-C3-C4 -119°; C2-C3-C4-C5 64°; C8-C9-O10-C11 -136°; C9-O10-C11-F12 -57°,0.019
3,C1-C2-C3-C4 -124°; C2-C3-C4-C5 -61°; C8-C9-O10-C11 -128°; C9-O10-C11-F12 62°,0.055
4,C1-C2-C3-C4 -118°; C2-C3-C4-C5 64°; C8-C9-O10-C11 -66°; C9-O10-C11-F12 81°,0.064
5,C1-C2-C3-C4 9°; C2-C3-C4-C5 70°; C8-C9-O10-C11 -105°; C9-O10-C11-F12 178°,0.068

### N#CCNS(=O)(=O)c1cccc(C(F)(F)F)c1

conformer,shape,energy above the lowest (eV)
1,C2-C3-N4-S5 84°; C3-N4-S5-O6 51°; N4-S5-C8-C9 -78°; C11-C12-C13-F14 -99°,0.000
2,C2-C3-N4-S5 -82°; C3-N4-S5-O6 -180°; N4-S5-C8-C9 -101°; C11-C12-C13-F14 -87°,0.001
3,C2-C3-N4-S5 78°; C3-N4-S5-O6 147°; N4-S5-C8-C9 96°; C11-C12-C13-F14 -43°,0.062
4,C2-C3-N4-S5 79°; C3-N4-S5-O6 14°; N4-S5-C8-C9 93°; C11-C12-C13-F14 -126°,0.067

### CCO[C@H]1c2ncc(O)cc2[C@H](Cl)CC[C@@]1(F)C#N

conformer,shape,energy above the lowest (eV)
1,C1-C2-O3-C4 -178°; C2-O3-C4-C5 76°; C7-C8-O9-H27 -1°,0.000
2,C1-C2-O3-C4 179°; C2-O3-C4-C5 73°; C7-C8-O9-H27 180°,0.003
3,C1-C2-O3-C4 67°; C2-O3-C4-C5 67°; C7-C8-O9-H27 -1°,0.040
4,C1-C2-O3-C4 -175°; C2-O3-C4-C5 81°; C7-C8-O9-H27 2°,0.170

### CCO[C@H]1c2ncc(O)cc2[C@@H](Cl)CC[C@]1(F)C#N

conformer,shape,energy above the lowest (eV)
1,C1-C2-O3-C4 176°; C2-O3-C4-C5 63°; C7-C8-O9-H27 -1°,0.000
2,C1-C2-O3-C4 64°; C2-O3-C4-C5 57°; C7-C8-O9-H27 179°,0.067
3,C1-C2-O3-C4 -79°; C2-O3-C4-C5 85°; C7-C8-O9-H27 -1°,0.077
4,C1-C2-O3-C4 -92°; C2-O3-C4-C5 76°; C7-C8-O9-H27 179°,0.099
5,C1-C2-O3-C4 -74°; C2-O3-C4-C5 91°; C7-C8-O9-H27 179°,0.103

### CCc1c[nH]c(C(C)C)n1

conformer,shape,energy above the lowest (eV)
1,C1-C2-C3-C4 118°; N5-C6-C7-C8 -108°,0.000
2,C1-C2-C3-C4 -116°; N5-C6-C7-C8 -96°,0.001
3,C1-C2-C3-C4 -117°; N5-C6-C7-C8 68°,0.018
4,C1-C2-C3-C4 60°; N5-C6-C7-C8 56°,0.073

### NC(=O)CCO[C@]1(C(=O)O)C[C@H]2NCCCC[C@H]2CN1

conformer,shape,energy above the lowest (eV)
1,H21-N1-C2-O3 3°; N1-C2-C4-C5 -148°; C2-C4-C5-O6 65°; C4-C5-O6-C7 -143°; C5-O6-C7-C8 -49°; hydrogen bond O10-H···N20 1.85 Å; hydrogen bond N20-H···O3 2.09 Å,0.000
2,H21-N1-C2-O3 -2°; N1-C2-C4-C5 133°; C2-C4-C5-O6 -64°; C4-C5-O6-C7 170°; C5-O6-C7-C8 70°; hydrogen bond O10-H···N20 1.86 Å,0.072
3,H21-N1-C2-O3 164°; N1-C2-C4-C5 124°; C2-C4-C5-O6 -62°; C4-C5-O6-C7 144°; C5-O6-C7-C8 53°,0.181
4,H21-N1-C2-O3 168°; N1-C2-C4-C5 136°; C2-C4-C5-O6 -63°; C4-C5-O6-C7 -180°; C5-O6-C7-C8 75°; O6 on C7 axial; C8 on C7 equatorial; N13 on C12 equatorial; C17 on C18 axial,0.182
5,H21-N1-C2-O3 -177°; N1-C2-C4-C5 -160°; C2-C4-C5-O6 180°; C4-C5-O6-C7 175°; C5-O6-C7-C8 -74°; hydrogen bond O10-H···O6 1.98 Å,0.259